Bond strengths, computed (isolated molecules, 298.15 K, some bonds left out, ±0.6 kcal/mol)

C=CN1CCOC(C(=O)OC)C1

bond: radicals formed, bond dissociation enthalpy (kcal/mol)
C-H: C=CN1CCO[C](C(=O)OC)C1 + [H] (hydrogen atom), 87.7
C-C: C=CN1C[CH]OCC1 + CO[C]=O, 88.5
C-H: C=CN1[CH]C(C(=O)OC)OCC1 + [H] (hydrogen atom), 92.7
C-H: C=CN1[CH]COC(C(=O)OC)C1 + [H] (hydrogen atom), 93.2
C-N: [CH]=C (vinyl radical) + COC(=O)C1C[N]CCO1, 96.7
C-H: C=CN1C[CH]OC(C(=O)OC)C1 + [H] (hydrogen atom), 97.9
C-O: C=CN1CCOC([C]=O)C1 + C[O] (methoxy radical), 99.1
C-H: [CH2]OC(=O)C1CN(C=C)CCO1 + [H] (hydrogen atom), 99.8
C-H: C=[C]N1CCOC(C(=O)OC)C1 + [H] (hydrogen atom), 107.8
C-H: [CH]=CN1CCOC(C(=O)OC)C1 + [H] (hydrogen atom), 112.4

C=Cc1ccc(-c2ccccc2)s1

C-H: C=[C]c1ccc(-c2ccccc2)s1 + [H] (hydrogen atom), 100.1
C-H: [CH]=Cc1ccc(-c2ccccc2)s1 + [H] (hydrogen atom), 111.8
C-H: C=Cc1ccc(-c2[c]cccc2)s1 + [H] (hydrogen atom), 112.3
C-H: C=Cc1ccc(-c2c[c]ccc2)s1 + [H] (hydrogen atom), 112.7
C-H: C=Cc1ccc(-c2cc[c]cc2)s1 + [H] (hydrogen atom), 113.2
C-H: C=Cc1c[c]c(-c2ccccc2)s1 + [H] (hydrogen atom), 114.8
C-H: C=Cc1[c]cc(-c2ccccc2)s1 + [H] (hydrogen atom), 115.6
C-C: [CH]=C (vinyl radical) + [c]1ccc(-c2ccccc2)s1, 122.0
C-C: C=Cc1cc[c]s1 + [c]1ccccc1 (phenyl radical), 123.3

CP(C)C(Br)CCc1ccc(C#N)cc1

C-Br: CP(C)[CH]CCc1ccc(C#N)cc1 + [Br] (bromine atom), 67.0
C-P: C[P]C + N#Cc1ccc(CC[CH]Br)cc1, 72.9
C-P: [CH3] (methyl radical) + C[P]C(Br)CCc1ccc(C#N)cc1, 74.9
C-C: [CH2]C(Br)P(C)C + [CH2]c1ccc(C#N)cc1, 76.2
C-C: CP(C)[CH]Br + [CH2]Cc1ccc(C#N)cc1, 87.1
C-H: CP(C)C(Br)C[CH]c1ccc(C#N)cc1 + [H] (hydrogen atom), 90.1
C-H: CP(C)[C](Br)CCc1ccc(C#N)cc1 + [H] (hydrogen atom), 93.5
C-H: CP(C)C(Br)[CH]Cc1ccc(C#N)cc1 + [H] (hydrogen atom), 96.7
C-H: [CH2]P(C)C(Br)CCc1ccc(C#N)cc1 + [H] (hydrogen atom), 98.5
C-C: [CH2]CC(Br)P(C)C + N#Cc1cc[c]cc1, 105.3
C-H: CP(C)C(Br)CCc1[c]cc(C#N)cc1 + [H] (hydrogen atom), 113.9
C-H: CP(C)C(Br)CCc1c[c]c(C#N)cc1 + [H] (hydrogen atom), 114.4
C-C: CP(C)C(Br)CCc1cc[c]cc1 + [C]#N, 134.2

COCOC(=O)c1cccc(C#N)c1

C-O: [CH3] (methyl radical) + N#Cc1cccc(C(=O)OC[O])c1, 83.2
C-O: C[O] (methoxy radical) + [CH2]OC(=O)c1cccc(C#N)c1, 88.9
C-O: [CH2]OC + N#Cc1cccc(C([O])=O)c1, 91.1
C-H: [CH2]OCOC(=O)c1cccc(C#N)c1 + [H] (hydrogen atom), 98.0
C-O: COC[O] + N#Cc1cccc([C]=O)c1, 98.0
C-H: CO[CH]OC(=O)c1cccc(C#N)c1 + [H] (hydrogen atom), 98.3
C-C: COCO[C]=O + N#Cc1c[c]ccc1, 106.2
C-H: COCOC(=O)c1c[c]cc(C#N)c1 + [H] (hydrogen atom), 113.7
C-H: COCOC(=O)c1[c]ccc(C#N)c1 + [H] (hydrogen atom), 114.5
C-H: COCOC(=O)c1cc[c]c(C#N)c1 + [H] (hydrogen atom), 114.7
C-H: COCOC(=O)c1[c]c(C#N)ccc1 + [H] (hydrogen atom), 115.5
C-C: COCOC(=O)c1c[c]ccc1 + [C]#N, 133.0

O=[N+]([O-])C1CC1(F)F

C-H: O=[N+]([O-])C1[CH]C1(F)F + [H] (hydrogen atom), 110.8
C-H: O=[N+]([O-])[C]1CC1(F)F + [H] (hydrogen atom), 111.7
C-F: O=[N+]([O-])C1C[C]1F + [F] (fluorine atom), 122.0

CC(=O)CN(C)C(=O)CC#N

C-C: C[C]=O (acetyl radical) + [CH2]N(C)C(=O)CC#N, 76.9
C-C: CC(=O)CN(C)[C]=O + [CH2]C#N, 78.1
C-N: [CH2]C(C)=O + C[N]C(=O)CC#N, 85.3
C-H: CC(=O)[CH]N(C)C(=O)CC#N + [H] (hydrogen atom), 86.0
C-C: [CH3] (methyl radical) + CN(C[C]=O)C(=O)CC#N, 86.1
C-N: CC(=O)C[N]C(=O)CC#N + [CH3] (methyl radical), 91.6
C-H: CC(=O)CN(C)C(=O)[CH]C#N + [H] (hydrogen atom), 92.4
C-H: [CH2]N(CC(C)=O)C(=O)CC#N + [H] (hydrogen atom), 94.4
C-N: C[N]CC(C)=O + N#CC[C]=O, 94.5
C-H: [CH2]C(=O)CN(C)C(=O)CC#N + [H] (hydrogen atom), 97.2
C-C: [CH2]C(=O)N(C)CC(C)=O + [C]#N, 115.5

COC(=O)CC(=O)N(C)CC(=O)OC

C-C: [CH2]C(=O)OC + COC(=O)CN(C)[C]=O, 81.2
C-C: [CH2]N(C)C(=O)CC(=O)OC + CO[C]=O, 85.8
C-N: C[N]C(=O)CC(=O)OC + [CH2]C(=O)OC, 86.1
C-H: COC(=O)[CH]N(C)C(=O)CC(=O)OC + [H] (hydrogen atom), 87.7
C-O: [CH3] (methyl radical) + COC(=O)CN(C)C(=O)CC([O])=O, 88.3
C-C: CO[C]=O + [CH2]C(=O)N(C)CC(=O)OC, 88.8
C-N: COC(=O)C[N]C(=O)CC(=O)OC + [CH3] (methyl radical), 90.2
C-H: [CH2]N(CC(=O)OC)C(=O)CC(=O)OC + [H] (hydrogen atom), 93.8
C-N: COC(=O)C[C]=O + C[N]CC(=O)OC, 94.2
C-H: COC(=O)[CH]C(=O)N(C)CC(=O)OC + [H] (hydrogen atom), 95.0
C-H: [CH2]OC(=O)CN(C)C(=O)CC(=O)OC + [H] (hydrogen atom), 99.8
C-H: [CH2]OC(=O)CC(=O)N(C)CC(=O)OC + [H] (hydrogen atom), 100.0
C-O: C[O] (methoxy radical) + COC(=O)CN(C)C(=O)C[C]=O, 100.2
C-O: COC(=O)CC(=O)N(C)C[C]=O + C[O] (methoxy radical), 100.6

CSC=CCOO

O-O: CSC=CC[O] + [OH] (hydroxyl radical), 45.4
C-O: [CH2]C=CSC + [O]O, 52.9
C-S: [CH3] (methyl radical) + OOCC=C[S], 68.6
C-S: C[S] + [CH]=CCOO, 86.5
O-H: CSC=CCO[O] + [H] (hydrogen atom), 87.0
C-H: [CH2]SC=CCOO + [H] (hydrogen atom), 94.7
C-H: CS[C]=CCOO + [H] (hydrogen atom), 104.0
C-H: CSC=[C]COO + [H] (hydrogen atom), 107.9